Bond dissociation enthalpies (computed, gas phase, 298.15 K, from a machine-learned potential, ±0.02 eV)

N#Cn1nnc(Cl)n1

bond  radicals formed        bond dissociation enthalpy (eV)
C-Cl  N#Cn1n[c]nn1 + [Cl]    4.388
C-N   [C]#N + ClC1=N[N]N=N1  4.501

N#Cc1ccc(CC(=O)SCO)cc1

bond  radicals formed                   bond dissociation enthalpy (eV)
C-C   [CH2]c1ccc(C#N)cc1 + O=[C]SCO     3.088
C-S   N#Cc1ccc(CC(=O)[S])cc1 + [CH2]O   3.339
C-S   N#Cc1ccc(C[C]=O)cc1 + OC[S]       3.347
C-H   N#Cc1ccc([CH]C(=O)SCO)cc1 + [H]   3.628
C-O   [CH2]SC(=O)Cc1ccc(C#N)cc1 + [OH]  3.913
C-H   N#Cc1ccc(CC(=O)S[CH]O)cc1 + [H]   4.017
C-C   N#Cc1cc[c]cc1 + [CH2]C(=O)SCO     4.230
O-H   N#Cc1ccc(CC(=O)SC[O])cc1 + [H]    4.696
C-H   N#Cc1c[c]c(CC(=O)SCO)cc1 + [H]    4.929
C-H   N#Cc1[c]cc(CC(=O)SCO)cc1 + [H]    4.970
C-C   [C]#N + O=C(Cc1cc[c]cc1)SCO       5.797

CC(C)(C)c1cccc(CO)n1

bond  radicals formed                 bond dissociation enthalpy (eV)
C-C   [CH3] + C[C](C)c1cccc(CO)n1     3.289
C-H   CC(C)(C)c1cccc([CH]O)n1 + [H]   3.471
C-O   [CH2]c1cccc(C(C)(C)C)n1 + [OH]  3.689
C-C   CC(C)(C)c1ccc[c]n1 + [CH2]O     4.217
C-C   C[C](C)C + OCc1ccc[c]n1         4.220
C-H   [CH2]C(C)(C)c1cccc(CO)n1 + [H]  4.454
O-H   CC(C)(C)c1cccc(C[O])n1 + [H]    4.620
C-H   CC(C)(C)c1c[c]cc(CO)n1 + [H]    4.854
C-H   CC(C)(C)c1[c]ccc(CO)n1 + [H]    4.884
C-H   CC(C)(C)c1cc[c]c(CO)n1 + [H]    4.926